## Bond dissociation enthalpies (computed, isolated molecules, 298.15 K, ±2 kJ/mol)

### C1CC2SSCC12

| bond | radicals formed | bond dissociation enthalpy (kJ/mol) |
| --- | --- | --- |
| C-H | [CH]1CC2SSCC12 + hydrogen atom ([H]) | 418.3 |
| C-H | [CH]1CC2CSSC12 + hydrogen atom ([H]) | 413.4 |
| C-H | C1CC2CSS[C]12 + hydrogen atom ([H]) | 408.6 |
| C-H | [CH]1SSC2CCC12 + hydrogen atom ([H]) | 388.9 |
| C-H | C1CC2SSC[C]12 + hydrogen atom ([H]) | 416.5 |

### C=CC=NC1CC1

| bond | radicals formed | bond dissociation enthalpy (kJ/mol) |
| --- | --- | --- |
| C-C | vinyl radical ([CH]=C) + [CH]=NC1CC1 | 440.4 |
| C-N | C=CC=[N] + [CH]1CC1 | 367.3 |
| C-H | [CH]=CC=NC1CC1 + hydrogen atom ([H]) | 470.4 |
| C-H | C=[C]C=NC1CC1 + hydrogen atom ([H]) | 437.4 |
| C-H | C=C[C]=NC1CC1 + hydrogen atom ([H]) | 414.9 |
| C-H | C=CC=N[C]1CC1 + hydrogen atom ([H]) | 394.5 |
| C-H | C=CC=NC1[CH]C1 + hydrogen atom ([H]) | 462.0 |

### O=C(Cc1ccc(Cl)c(C(F)F)c1Br)c1nnsn1

| bond | radicals formed | bond dissociation enthalpy (kJ/mol) |
| --- | --- | --- |
| C-C | O=[C]c1nnsn1 + [CH2]c1ccc(Cl)c(C(F)F)c1Br | 315.9 |
| C-C | [CH2]C(=O)c1nnsn1 + FC(F)c1c(Br)[c]ccc1Cl | 407.4 |
| C-Cl | O=C(Cc1cc[c]c(C(F)F)c1Br)c1nnsn1 + chlorine atom ([Cl]) | 390.5 |
| C-C | O=C(Cc1ccc(Cl)[c]c1Br)c1nnsn1 + F[CH]F | 431.0 |
| C-F | O=C(Cc1ccc(Cl)c([CH]F)c1Br)c1nnsn1 + fluorine atom ([F]) | 449.6 |
| C-Br | O=C(Cc1[c]c(C(F)F)c(Cl)cc1)c1nnsn1 + bromine atom ([Br]) | 330.6 |
| C-C | O=[C]Cc1ccc(Cl)c(C(F)F)c1Br + [c]1nnsn1 | 413.0 |
| C-H | O=C([CH]c1ccc(Cl)c(C(F)F)c1Br)c1nnsn1 + hydrogen atom ([H]) | 383.3 |
| C-H | O=C(Cc1[c]cc(Cl)c(C(F)F)c1Br)c1nnsn1 + hydrogen atom ([H]) | 473.3 |
| C-H | O=C(Cc1c[c]c(Cl)c(C(F)F)c1Br)c1nnsn1 + hydrogen atom ([H]) | 482.2 |
| C-H | O=C(Cc1ccc(Cl)c([C](F)F)c1Br)c1nnsn1 + hydrogen atom ([H]) | 418.6 |

### CCC#CCS

| bond | radicals formed | bond dissociation enthalpy (kJ/mol) |
| --- | --- | --- |
| C-C | methyl radical ([CH3]) + [CH2]C#CCS | 327.5 |
| C-C | ethyl radical ([CH2]C) + [C]#CCS | 520.6 |
| C-C | [C]#CCC + [CH2]S | 486.1 |
| C-S | [CH2]C#CCC + sulfanyl radical ([SH]) | 257.0 |
| C-H | [CH2]CC#CCS + hydrogen atom ([H]) | 428.1 |
| C-H | C[CH]C#CCS + hydrogen atom ([H]) | 368.4 |
| C-H | CCC#C[CH]S + hydrogen atom ([H]) | 349.0 |
| S-H | CCC#CC[S] + hydrogen atom ([H]) | 365.9 |

### N#CC1CCC(CN)C1

| bond | radicals formed | bond dissociation enthalpy (kJ/mol) |
| --- | --- | --- |
| C-C | [C]#N + NCC1C[CH]CC1 | 493.7 |
| C-C | N#CC1C[CH]CC1 + [CH2]N | 331.3 |
| C-N | [CH2]C1CCC(C#N)C1 + amino radical ([NH2]) | 359.5 |
| C-H | N#C[C]1CCC(CN)C1 + hydrogen atom ([H]) | 368.5 |
| C-H | N#CC1[CH]CC(CN)C1 + hydrogen atom ([H]) | 409.4 |
| C-H | N#CC1C[CH]C(CN)C1 + hydrogen atom ([H]) | 403.3 |
| C-H | N#CC1CC[C](CN)C1 + hydrogen atom ([H]) | 400.0 |
| C-H | N#CC1CCC([CH]N)C1 + hydrogen atom ([H]) | 384.6 |
| N-H | N#CC1CCC(C[NH])C1 + hydrogen atom ([H]) | 414.0 |
| C-H | N#CC1[CH]C(CN)CC1 + hydrogen atom ([H]) | 409.2 |

### O=C1C(OC(F)(F)F)CCC1B(O)O

| bond | radicals formed | bond dissociation enthalpy (kJ/mol) |
| --- | --- | --- |
| C-O | O=C1[CH]CCC1B(O)O + [O]C(F)(F)F | 363.2 |
| C-O | [O]C1CCC(B(O)O)C1=O + F[C](F)F | 423.3 |
| C-F | O=C1C(O[C](F)F)CCC1B(O)O + fluorine atom ([F]) | 533.6 |
| C-B | O=C1[CH]CCC1OC(F)(F)F + O[B]O | 412.1 |
| B-O | O=C1C([B]O)CCC1OC(F)(F)F + hydroxyl radical ([OH]) | 628.7 |
| C-H | O=C1[C](OC(F)(F)F)CCC1B(O)O + hydrogen atom ([H]) | 367.4 |
| C-H | O=C1C(OC(F)(F)F)[CH]CC1B(O)O + hydrogen atom ([H]) | 417.3 |
| C-H | O=C1C(OC(F)(F)F)C[CH]C1B(O)O + hydrogen atom ([H]) | 411.8 |
| C-H | O=C1[C](B(O)O)CCC1OC(F)(F)F + hydrogen atom ([H]) | 361.5 |
| O-H | [O]B(O)C1CCC(OC(F)(F)F)C1=O + hydrogen atom ([H]) | 488.7 |

### O=C(CCO)Cc1cccs1

| bond | radicals formed | bond dissociation enthalpy (kJ/mol) |
| --- | --- | --- |
| C-C | O=[C]Cc1cccs1 + [CH2]CO | 364.3 |
| C-C | [CH2]C(=O)Cc1cccs1 + [CH2]O | 347.7 |
| C-O | [CH2]CC(=O)Cc1cccs1 + hydroxyl radical ([OH]) | 403.3 |
| C-C | O=[C]CCO + [CH2]c1cccs1 | 291.4 |
| C-C | [CH2]C(=O)CCO + [c]1cccs1 | 424.9 |
| C-H | O=C([CH]CO)Cc1cccs1 + hydrogen atom ([H]) | 391.4 |
| C-H | O=C(C[CH]O)Cc1cccs1 + hydrogen atom ([H]) | 396.7 |
| O-H | [O]CCC(=O)Cc1cccs1 + hydrogen atom ([H]) | 450.8 |
| C-H | O=C([CH]c1cccs1)CCO + hydrogen atom ([H]) | 344.5 |
| C-H | O=C(CCO)Cc1[c]ccs1 + hydrogen atom ([H]) | 483.4 |
| C-H | O=C(CCO)Cc1c[c]cs1 + hydrogen atom ([H]) | 483.5 |
| C-H | O=C(CCO)Cc1cc[c]s1 + hydrogen atom ([H]) | 492.8 |

### Clc1ccc(-c2cc(Cl)on2)cc1

| bond | radicals formed | bond dissociation enthalpy (kJ/mol) |
| --- | --- | --- |
| C-Cl | chlorine atom ([Cl]) + Clc1cc(-c2cc[c]cc2)no1 | 405.9 |
| C-C | Clc1cc[c]cc1 + Clc1c[c]no1 | 518.1 |
| C-Cl | Clc1ccc(-c2c[c]on2)cc1 + chlorine atom ([Cl]) | 416.7 |
| C-H | Clc1[c]cc(-c2cc(Cl)on2)cc1 + hydrogen atom ([H]) | 480.0 |
| C-H | Clc1c[c]c(-c2cc(Cl)on2)cc1 + hydrogen atom ([H]) | 472.0 |
| C-H | Clc1ccc(-c2[c]c(Cl)on2)cc1 + hydrogen atom ([H]) | 509.8 |